**Enthalpies of homolysis, computed (gas phase, 298.15 K, some bonds left out, machine-learned potential, ±2 kJ/mol)**

**CC(=O)NCOC(=O)CC(C)C**

bond: radicals formed; enthalpy of homolysis (kJ/mol)
N-H: CC(=O)[N]COC(=O)CC(C)C + [H]; 463
C-H: [CH2]C(C)CC(=O)OCNC(C)=O + [H]; 427
C-O: CC(=O)NC[O] + CC(C)C[C]=O; 423
C-N: CC([NH])=O + [CH2]OC(=O)CC(C)C; 414
C-N: C[C]=O + CC(C)CC(=O)OC[NH]; 413
C-H: [CH2]C(=O)NCOC(=O)CC(C)C + [H]; 412
C-H: CC(=O)N[CH]OC(=O)CC(C)C + [H]; 411
C-H: C[C](C)CC(=O)OCNC(C)=O + [H]; 405
C-C: CC(=O)NCO[C]=O + [CH2]C(C)C; 397
C-H: CC(=O)NCOC(=O)[CH]C(C)C + [H]; 395
C-C: [CH3] + CC(C)CC(=O)OCN[C]=O; 373
C-C: C[CH]CC(=O)OCNC(C)=O + [CH3]; 373
C-O: [CH2]NC(C)=O + CC(C)CC([O])=O; 362
C-C: [CH2]C(=O)OCNC(C)=O + C[CH]C; 355

**C=C(C)C(CCF)N=O**

C-F: [CH2]CC(N=O)C(=C)C + [F]; 471
C-H: [CH]=C(C)C(CCF)N=O + [H]; 470
C-H: C=C(C)C(C[CH]F)N=O + [H]; 418
C-C: C=[C]C(CCF)N=O + [CH3]; 409
C-H: [CH2]C(=C)C(CCF)N=O + [H]; 370
C-C: C=[C]C + O=N[CH]CCF; 283
C-H: C=C(C)[C](CCF)N=O + [H]; 280
C-C: C=C(C)[CH]N=O + [CH2]CF; 232
C-N: C=C(C)[CH]CCF + [N]=O; 112